Distorted molecules, calculated positions (Å) and forces (eV/Å, ±0.009). Atoms in the order of the SMILES, hydrogens last

C=CC/C=C/OC[Si](C)(C)C

Energy above the relaxed shape: 0.522 eV

atom x y z Fx Fy Fz
C1 0.993 1.749 -4.980 1.074 0.442 -0.557
C2 0.022 1.558 -4.092 0.620 -1.215 -0.661
C3 -0.115 2.275 -2.821 -1.784 1.672 1.143
C4 0.045 1.458 -1.548 2.399 -0.377 -2.355
C5 -0.936 1.179 -0.746 -3.901 1.130 0.716
O6 -1.002 0.438 0.368 1.450 -0.840 0.273
C7 0.262 -0.265 0.653 -1.353 0.004 0.491
Si8 -0.026 -1.239 2.249 -0.868 -1.089 -1.478
C9 -0.493 -0.123 3.599 1.002 0.910 0.972
C10 -1.458 -2.471 1.890 2.587 -0.619 0.929
C11 1.546 -2.135 2.575 1.214 0.507 0.501
H12 1.746 2.534 -4.825 -0.369 -0.255 -0.010
H13 1.158 1.150 -5.891 -0.478 0.289 0.655
H14 -0.619 0.712 -4.282 -0.457 -0.048 0.153
H15 -1.137 2.786 -2.816 1.020 -0.733 0.174
H16 0.570 3.120 -2.788 0.289 -0.031 -0.106
H17 1.019 0.952 -1.480 -0.431 0.337 0.239
H18 -1.957 1.655 -0.917 1.394 -0.592 0.131
H19 1.045 0.463 0.789 0.406 0.371 -0.123
H20 0.503 -0.917 -0.189 0.067 0.034 -0.038
H21 -0.657 -0.679 4.527 -0.053 0.171 -0.104
H22 0.329 0.613 3.780 -0.524 -0.551 -0.008
H23 -1.361 0.464 3.359 -0.531 0.135 -0.077
H24 -1.596 -3.084 2.788 -0.198 0.152 -0.033
H25 -1.140 -3.182 1.112 -0.407 0.433 -0.053
H26 -2.327 -1.928 1.682 -1.361 0.511 -0.582
H27 1.481 -2.734 3.473 -0.083 -0.167 0.350
H28 2.399 -1.424 2.747 -0.721 -0.556 -0.229
H29 1.838 -2.818 1.787 -0.005 -0.021 -0.312

COCCC(=O)/C=C(/O)CF

Energy above the relaxed shape: 3.464 eV

atom x y z Fx Fy Fz
C1 2.576 -3.309 0.491 -0.007 -6.822 -0.790
O2 2.405 -2.080 0.824 -0.901 5.543 0.421
C3 1.249 -1.606 0.180 -4.364 0.088 3.894
C4 0.860 -0.163 0.478 6.955 -0.324 5.794
C5 -0.251 0.500 -0.043 -2.693 -1.685 -1.422
O6 -1.037 -0.175 -0.772 0.391 1.282 0.393
C7 -0.454 1.812 0.386 -6.207 1.590 -4.983
C8 -1.670 2.472 -0.356 7.087 -2.191 6.305
O9 -1.773 3.695 0.069 -2.240 2.398 -0.960
C10 -2.684 1.813 -1.110 -1.844 0.187 -0.596
F11 -3.593 2.910 -1.317 -0.332 -0.864 -0.842
H12 3.500 -3.753 0.845 0.075 0.236 1.156
H13 1.676 -3.961 0.803 1.252 0.549 -0.212
H14 2.744 -3.571 -0.549 -0.571 0.710 -0.974
H15 0.271 -2.211 0.610 2.363 0.809 -1.362
H16 1.263 -1.634 -0.834 0.416 -1.040 -3.127
H17 0.924 -0.034 1.738 -0.655 -0.355 -3.095
H18 1.817 0.457 0.314 -1.192 -0.539 -0.217
H19 0.205 2.419 0.904 0.969 0.949 0.907
H20 -2.615 4.117 -0.288 1.430 -0.844 0.498
H21 -2.202 1.488 -2.039 -0.876 -0.254 -0.021
H22 -3.272 1.033 -0.556 0.947 0.580 -0.765

CC(=O)CCC(=O)C[C@H](O)Oc1ccccc1

Energy above the relaxed shape: 7.922 eV

atom x y z Fx Fy Fz
C1 0.374 -2.847 0.163 3.290 -5.384 -11.783
C2 1.639 -2.091 -0.632 -2.373 -3.403 14.272
O3 1.680 -1.684 -1.653 0.457 3.460 -10.516
C4 2.702 -1.750 0.497 2.403 -1.151 -2.837
C5 2.889 -0.263 0.637 1.716 1.122 -0.204
C6 1.954 0.225 1.629 -5.676 -1.952 4.095
O7 1.265 -0.557 2.429 2.997 1.225 -2.356
C8 1.328 1.558 1.687 5.382 3.454 -3.911
C9 -0.105 1.512 1.289 3.141 8.061 -5.430
O10 -0.779 1.221 2.273 -5.035 -4.583 6.514
O11 -0.181 0.826 0.147 -0.427 -3.162 -4.343
C12 -1.329 0.831 -0.834 1.815 7.404 16.349
C13 -2.401 1.506 -0.254 -3.636 -0.120 -0.499
C14 -3.574 1.354 -1.077 1.541 3.604 5.213
C15 -3.488 0.753 -2.239 -6.281 0.505 -5.871
C16 -2.390 0.301 -2.769 3.777 0.218 4.950
C17 -1.264 0.245 -1.865 0.640 -6.715 -13.680
H18 0.064 -2.323 0.863 -2.427 4.461 6.897
H19 0.802 -3.884 0.278 -0.847 1.124 0.727
H20 -0.423 -2.920 -0.712 1.224 -0.016 1.984
H21 2.671 -2.295 1.439 -0.634 0.225 -0.174
H22 3.626 -2.125 -0.031 -0.448 0.250 0.609
H23 2.789 0.341 -0.370 0.351 -1.229 2.080
H24 3.897 -0.010 1.187 -1.270 -0.380 -1.466
H25 2.017 2.196 0.846 -2.091 -1.199 1.847
H26 1.462 2.180 2.560 -0.051 -0.544 0.556
H27 -0.378 2.647 1.064 0.504 -1.607 0.073
H28 -0.386 0.346 2.523 -0.717 0.305 0.780
H29 -2.502 1.961 0.809 0.616 -0.879 -2.324
H30 -4.403 1.982 -0.832 -0.756 -0.289 0.326
H31 -4.434 0.809 -3.038 2.176 -0.276 2.477
H32 -2.402 -0.258 -3.556 0.279 -2.782 -4.936
H33 -0.439 -0.331 -2.265 0.360 0.251 0.585

CC(=O)OC(=O)/C=C/[C@H](O)C=O

Energy above the relaxed shape: 1.023 eV

atom x y z Fx Fy Fz
C1 -2.530 2.600 1.056 0.136 -1.174 3.599
C2 -1.175 3.109 0.674 0.006 -0.142 0.312
O3 -0.831 4.248 0.695 -0.031 0.040 -0.024
O4 -0.266 2.176 0.152 -0.060 0.015 -0.009
C5 -0.166 0.924 0.679 -0.024 -0.003 0.049
O6 -0.686 0.584 1.707 0.081 -0.076 -0.024
C7 0.690 0.083 -0.181 0.015 -0.019 -0.009
C8 0.926 -1.180 0.171 0.010 0.001 -0.029
C9 1.775 -2.116 -0.635 -0.011 -0.003 0.008
O10 2.363 -1.499 -1.736 0.006 0.015 0.001
C11 0.936 -3.301 -1.077 -0.014 -0.001 0.034
O12 0.863 -3.613 -2.239 0.003 -0.004 -0.024
H13 -2.490 2.142 2.391 -0.114 1.529 -4.398
H14 -3.230 3.424 0.970 -0.012 -0.039 0.247
H15 -2.832 1.768 0.427 -0.002 -0.136 0.264
H16 1.112 0.515 -1.074 0.004 0.001 0.001
H17 0.492 -1.563 1.088 -0.004 -0.007 0.012
H18 2.547 -2.526 0.034 0.005 0.002 0.004
H19 2.107 -2.022 -2.508 -0.003 -0.008 -0.010
H20 0.404 -3.857 -0.290 0.008 0.008 -0.002

O=C(CC(=O)[C@H]1CO1)C1CCC1

Energy above the relaxed shape: 10.053 eV

atom x y z Fx Fy Fz
O1 1.702 -0.386 -0.715 -4.194 -2.745 -0.717
C2 0.495 -0.880 -0.688 3.649 6.767 3.256
C3 0.114 -1.961 0.444 8.627 0.168 -3.727
C4 1.228 -1.956 1.621 0.097 -8.318 -5.577
O5 1.952 -3.038 1.670 -2.260 5.054 0.587
C6 1.045 -0.990 2.582 -0.584 5.929 -0.085
C7 1.607 0.343 2.500 -0.911 2.477 -7.112
O8 0.015 0.178 2.240 4.129 -1.967 1.329
C9 -0.671 0.105 -1.275 2.777 -8.400 -5.367
C10 -0.333 1.190 -2.463 1.944 0.905 11.283
C11 -1.574 1.735 -1.901 -5.410 -7.733 -3.161
C12 -1.717 0.901 -0.648 13.896 7.290 -0.775
H13 -0.733 -1.591 0.672 -6.405 1.338 1.977
H14 0.301 -2.665 -0.377 -0.873 -1.756 1.481
H15 1.035 -1.280 3.529 -0.791 -1.676 3.970
H16 1.859 1.168 3.133 -0.065 -0.622 1.269
H17 2.111 0.702 1.272 -1.439 -1.500 3.877
H18 -1.134 -0.939 -1.883 0.159 2.760 0.972
H19 0.575 1.721 -1.938 -1.371 -0.648 -1.687
H20 -0.233 0.935 -3.367 0.826 -1.910 -6.619
H21 -2.588 1.225 -2.602 2.839 1.947 1.660
H22 -1.690 2.641 -1.758 -1.259 8.810 0.679
H23 -1.091 1.253 0.296 -1.717 0.380 -1.513
H24 -2.413 0.455 -0.375 -11.663 -6.549 4.000

O=C(S)/C=C/C(O)O

Energy above the relaxed shape: 0.313 eV

atom x y z Fx Fy Fz
O1 -1.070 2.380 0.921 0.147 -0.155 -0.092
C2 -1.520 1.306 0.582 -0.574 1.767 0.888
S3 -3.250 0.959 0.735 -0.184 -1.344 -0.522
C4 -0.760 0.213 0.057 2.693 -0.461 -1.050
C5 0.592 0.339 -0.146 -2.019 -0.513 0.577
C6 1.482 -0.770 -0.652 -0.829 1.184 -1.457
O7 0.717 -1.880 -0.989 -2.160 1.451 1.373
O8 2.482 -1.044 0.225 2.038 0.221 -1.244
H9 -3.591 2.094 1.275 -0.044 0.958 0.384
H10 -1.281 -0.656 -0.261 -0.228 -0.695 -0.078
H11 1.048 1.275 0.149 0.213 -0.078 -0.066
H12 1.964 -0.411 -1.561 0.274 0.154 -0.026
H13 1.263 -2.510 -1.366 1.651 -1.812 -1.101
H14 2.096 -1.273 1.025 -0.978 -0.678 2.417

C=C(/C=C\c1ccc(C#N)cc1)C(C)C

Energy above the relaxed shape: 11.324 eV

atom x y z Fx Fy Fz
C1 -0.137 -1.610 -0.995 1.402 0.114 0.061
C2 -0.887 -1.506 0.203 3.444 0.868 -4.121
C3 -0.264 -1.188 1.585 -2.177 6.759 -13.594
C4 0.765 -0.531 1.777 6.306 1.701 7.066
C5 1.414 0.368 1.006 4.808 6.748 -7.113
C6 0.839 1.285 0.033 -1.647 -2.398 3.078
C7 1.597 2.277 -0.681 -13.587 -0.955 -1.058
C8 2.797 2.457 -0.544 10.690 -0.007 -1.430
C9 3.456 3.325 -1.537 5.977 8.483 -2.861
N10 4.159 4.330 -2.092 -5.883 -8.503 4.307
C11 3.571 1.413 0.135 3.312 6.381 -2.727
C12 2.939 0.562 0.826 -3.707 -7.154 7.200
C13 -2.311 -1.577 0.067 -1.500 5.292 0.058
C14 -2.986 -1.880 -1.226 -3.837 -4.313 1.501
C15 -2.869 -0.009 0.596 -4.382 -9.012 3.711
H16 -0.653 -1.773 -2.251 1.788 0.421 4.487
H17 1.112 -1.493 -0.854 -3.706 -0.414 -0.928
H18 -0.431 -1.847 2.084 -4.142 -12.871 11.246
H19 1.359 -0.656 2.948 -1.814 0.184 -3.391
H20 -0.302 1.129 0.053 1.790 1.130 -0.847
H21 0.903 2.916 -1.312 1.314 -0.642 0.624
H22 4.655 1.703 0.182 -1.024 -1.245 0.084
H23 3.468 -0.157 1.582 -0.395 1.311 -1.698
H24 -2.614 -2.111 0.861 -1.787 -2.443 2.431
H25 -2.806 -1.295 -2.034 1.024 2.002 -2.130
H26 -4.252 -1.872 -1.177 3.479 0.041 0.390
H27 -2.752 -2.967 -1.519 -0.290 1.493 0.213
H28 -4.044 -0.351 0.889 2.829 1.382 -1.110
H29 -2.492 0.191 1.535 1.345 1.055 1.437
H30 -2.842 0.565 -0.162 0.370 4.592 -4.884

O=[N+]([O-])c1cc(Cl)on1

Energy above the relaxed shape: 2.749 eV

atom x y z Fx Fy Fz
O1 2.565 0.678 -1.234 -3.193 -0.271 -0.005
N2 1.379 0.147 -1.316 6.873 1.463 1.460
O3 1.085 -0.619 -2.153 -1.557 -1.958 -3.450
C4 0.583 0.142 -0.222 -4.621 1.415 6.380
C5 -0.637 -0.634 -0.034 0.556 -2.151 -5.534
C6 -1.271 -0.267 0.982 -3.120 5.155 8.561
Cl7 -2.843 -0.248 1.984 2.640 -0.662 -2.234
O8 -0.399 0.872 1.657 -2.299 -3.513 -1.397
N9 0.617 0.947 0.892 3.606 0.821 -3.315
H10 -1.267 -1.236 -0.686 1.115 -0.298 -0.465